**Bond strengths (calculated, gas phase, 298.15 K, some bonds left out, ±0.5 kcal/mol)**

**C#Cc1cccc(OCC)c1**

| bond | radicals formed | bond dissociation enthalpy (kcal/mol) |
| --- | --- | --- |
| C-O | C#Cc1cccc([O])c1 + [CH2]C (ethyl radical) | 68.4 |
| C-C | C#Cc1cccc(O[CH2])c1 + [CH3] (methyl radical) | 89.1 |
| C-H | C#Cc1cccc(O[CH]C)c1 + [H] (hydrogen atom) | 96.4 |
| C-O | C#Cc1c[c]ccc1 + CC[O] | 102.4 |
| C-H | C#Cc1cccc(OC[CH2])c1 + [H] (hydrogen atom) | 102.9 |
| C-H | C#Cc1c[c]cc(OCC)c1 + [H] (hydrogen atom) | 112.9 |
| C-H | C#Cc1cc[c]c(OCC)c1 + [H] (hydrogen atom) | 113.1 |
| C-H | C#Cc1[c]c(OCC)ccc1 + [H] (hydrogen atom) | 113.9 |
| C-H | C#Cc1[c]ccc(OCC)c1 + [H] (hydrogen atom) | 114.9 |
| C-H | [C]#Cc1cccc(OCC)c1 + [H] (hydrogen atom) | 130.2 |
| C-C | [C]#C + CCOc1c[c]ccc1 | 139.5 |

**CC(=O)C(O)C(=O)OCCl**

| bond | radicals formed | bond dissociation enthalpy (kcal/mol) |
| --- | --- | --- |
| C-C | C[C]=O (acetyl radical) + O=C([CH]O)OCCl | 66.9 |
| C-C | CC(=O)[CH]O + O=[C]OCCl | 72.5 |
| C-H | CC(=O)[C](O)C(=O)OCCl + [H] (hydrogen atom) | 77.7 |
| C-Cl | [CH2]OC(=O)C(O)C(C)=O + [Cl] (chlorine atom) | 82.8 |
| C-O | CC(=O)C(O)C([O])=O + [CH2]Cl | 87.2 |
| C-O | CC(=O)[CH]C(=O)OCCl + [OH] (hydroxyl radical) | 87.7 |
| C-C | [CH3] (methyl radical) + O=[C]C(O)C(=O)OCCl | 88.0 |
| C-O | CC(=O)C(O)[C]=O + [O]CCl | 95.5 |
| C-H | [CH2]C(=O)C(O)C(=O)OCCl + [H] (hydrogen atom) | 97.3 |
| C-H | CC(=O)C(O)C(=O)O[CH]Cl + [H] (hydrogen atom) | 100.7 |
| O-H | CC(=O)C([O])C(=O)OCCl + [H] (hydrogen atom) | 109.0 |

**CC(=O)NCOC(=O)C(N)NC(C)=O**

| bond | radicals formed | bond dissociation enthalpy (kcal/mol) |
| --- | --- | --- |
| C-N | CC(=O)N[CH]C(=O)OCNC(C)=O + [NH2] (amino radical) | 73.9 |
| C-H | CC(=O)NCOC(=O)[C](N)NC(C)=O + [H] (hydrogen atom) | 74.0 |
| C-N | CC(=O)NCOC(=O)[CH]N + CC([NH])=O | 77.9 |
| C-C | CC(=O)NCO[C]=O + CC(=O)N[CH]N | 86.7 |
| C-O | [CH2]NC(C)=O + CC(=O)NC(N)C([O])=O | 87.9 |
| C-C | CC(=O)NCOC(=O)C(N)N[C]=O + [CH3] (methyl radical) | 90.7 |
| C-C | [CH3] (methyl radical) + CC(=O)NC(N)C(=O)OCN[C]=O | 91.3 |
| C-N | CC(=O)NCOC(=O)C([NH])N + C[C]=O (acetyl radical) | 97.2 |
| C-N | C[C]=O (acetyl radical) + CC(=O)NC(N)C(=O)OC[NH] | 98.0 |
| C-N | CC([NH])=O + [CH2]OC(=O)C(N)NC(C)=O | 99.2 |
| C-H | [CH2]C(=O)NCOC(=O)C(N)NC(C)=O + [H] (hydrogen atom) | 99.2 |
| C-H | [CH2]C(=O)NC(N)C(=O)OCNC(C)=O + [H] (hydrogen atom) | 99.5 |
| C-H | CC(=O)N[CH]OC(=O)C(N)NC(C)=O + [H] (hydrogen atom) | 100.5 |
| C-O | CC(=O)NC[O] + CC(=O)NC(N)[C]=O | 102.2 |
| N-H | CC(=O)NCOC(=O)C([NH])NC(C)=O + [H] (hydrogen atom) | 102.3 |
| N-H | CC(=O)[N]C(N)C(=O)OCNC(C)=O + [H] (hydrogen atom) | 108.2 |
| N-H | CC(=O)[N]COC(=O)C(N)NC(C)=O + [H] (hydrogen atom) | 111.7 |

**S=CCc1ccncc1**

| bond | radicals formed | bond dissociation enthalpy (kcal/mol) |
| --- | --- | --- |
| C-C | [CH]=S + [CH2]c1ccncc1 | 73.0 |
| C-H | S=C[CH]c1ccncc1 + [H] (hydrogen atom) | 74.7 |
| C-C | [CH2]C=S + [c]1ccncc1 | 82.2 |
| C-H | S=[C]Cc1ccncc1 + [H] (hydrogen atom) | 92.6 |
| C-H | S=CCc1c[c]ncc1 + [H] (hydrogen atom) | 107.3 |
| C-H | S=CCc1[c]cncc1 + [H] (hydrogen atom) | 113.2 |

**N#Cc1ccc(C(=O)CC(=O)O)cc1**

| bond | radicals formed | bond dissociation enthalpy (kcal/mol) |
| --- | --- | --- |
| C-C | N#Cc1ccc([C]=O)cc1 + [CH2]C(=O)O | 78.6 |
| C-C | [CH2]C(=O)c1ccc(C#N)cc1 + O=[C]O | 84.5 |
| C-H | N#Cc1ccc(C(=O)[CH]C(=O)O)cc1 + [H] (hydrogen atom) | 91.8 |
| C-C | N#Cc1cc[c]cc1 + O=[C]CC(=O)O | 98.0 |
| C-O | N#Cc1ccc(C(=O)C[C]=O)cc1 + [OH] (hydroxyl radical) | 109.2 |
| O-H | N#Cc1ccc(C(=O)CC([O])=O)cc1 + [H] (hydrogen atom) | 110.8 |
| C-H | N#Cc1c[c]c(C(=O)CC(=O)O)cc1 + [H] (hydrogen atom) | 112.5 |
| C-H | N#Cc1[c]cc(C(=O)CC(=O)O)cc1 + [H] (hydrogen atom) | 114.7 |
| C-C | [C]#N + O=C(O)CC(=O)c1cc[c]cc1 | 132.1 |

**NC(O)(CC1CCC1)C1CO1**

| bond | radicals formed | bond dissociation enthalpy (kcal/mol) |
| --- | --- | --- |
| C-C | N[C](O)C1CO1 + [CH2]C1CCC1 | 84.6 |
| C-N | [NH2] (amino radical) + O[C](CC1CCC1)C1CO1 | 85.7 |
| C-C | [CH2]C(N)(O)C1CO1 + [CH]1CCC1 | 91.4 |
| C-O | N[C](CC1CCC1)C1CO1 + [OH] (hydroxyl radical) | 93.2 |
| C-C | N[C](O)CC1CCC1 + [CH]1CO1 | 94.6 |
| C-H | NC(O)(C[C]1CCC1)C1CO1 + [H] (hydrogen atom) | 98.0 |
| C-H | NC(O)([CH]C1CCC1)C1CO1 + [H] (hydrogen atom) | 98.7 |
| C-H | NC(O)(CC1C[CH]C1)C1CO1 + [H] (hydrogen atom) | 99.8 |
| C-H | NC(O)(CC1[CH]CC1)C1CO1 + [H] (hydrogen atom) | 100.4 |
| N-H | [NH]C(O)(CC1CCC1)C1CO1 + [H] (hydrogen atom) | 103.4 |
| C-H | NC(O)(CC1CCC1)C1[CH]O1 + [H] (hydrogen atom) | 104.8 |
| C-H | NC(O)(CC1CCC1)[C]1CO1 + [H] (hydrogen atom) | 105.2 |
| O-H | NC([O])(CC1CCC1)C1CO1 + [H] (hydrogen atom) | 108.1 |

**CC(=[N+]=[N-])S(C)=O**

| bond | radicals formed | bond dissociation enthalpy (kcal/mol) |
| --- | --- | --- |
| C-S | CC(=[N+]=[N-])[S]=O + [CH3] (methyl radical) | 50.9 |
| C-H | [CH2]C(=[N+]=[N-])S(C)=O + [H] (hydrogen atom) | 75.0 |
| C-C | [CH3] (methyl radical) + CS(=O)[C]=[N+]=[N-] | 84.1 |
| C-H | [CH2]S(=O)C(C)=[N+]=[N-] + [H] (hydrogen atom) | 101.5 |

**COc1ccsc1**

| bond | radicals formed | bond dissociation enthalpy (kcal/mol) |
| --- | --- | --- |
| C-O | [CH3] (methyl radical) + [O]c1ccsc1 | 61.4 |
| C-H | [CH2]Oc1ccsc1 + [H] (hydrogen atom) | 98.1 |
| C-O | C[O] (methoxy radical) + [c]1ccsc1 | 102.7 |
| C-H | COc1[c]csc1 + [H] (hydrogen atom) | 116.7 |
| C-H | COc1c[c]sc1 + [H] (hydrogen atom) | 117.6 |
| C-H | COc1[c]scc1 + [H] (hydrogen atom) | 118.6 |